Geometry, computed (gas phase, Å, at the energy minimum)

18
C8H9N
C 2.2423 -0.4689 1.1387
C -1.4178 1.3433 -0.1352
H -0.1138 2.3346 1.3772
C -0.4706 -1.4967 -1.0938
C 1.4177 -1.1905 0.3713
H 3.0890 -0.9310 1.6237
H 2.0859 0.5880 1.2974
H 1.6042 -2.2501 0.2398
C -0.0199 0.8069 -0.2416
C -1.5784 -1.1048 -1.9009
C 0.2621 -0.6481 -0.3414
N -2.4790 -0.8315 -2.5779
H -0.7187 0.6838 1.8584
H -1.6324 2.2669 -0.6493
C -0.5153 1.3838 1.0618
H -2.2325 0.6375 -0.1207
H 0.6911 1.4238 -0.7769
H -0.2137 -2.5468 -1.1307
SMILES: C=C/C(=C/C#N)C1CC1